Isomers, calculated (gas phase, 298.15 K)

C13H17NO2S2 (±0.3 kcal/mol):

| isomer | ΔH relative to the lowest isomer listed (kcal/mol) |
| --- | --- |
| CS(=O)(=O)C/C(=N\[C@@H]1CCSC1)c1ccccc1 | 0.7 |
| CS(=O)(=O)C/C(=N/[C@@H]1CCSC1)c1ccccc1 | 0.0 |

C4H8ClN (±0.3 kcal/mol):

| isomer | ΔH relative to the lowest isomer listed (kcal/mol) |
| --- | --- |
| NC[C@@H]1C[C@@H]1Cl | 10.1 |
| C=CCNCCl | 4.7 |
| N[C@@H]1CC[C@H]1Cl | 1.8 |
| C/N=C/CCCl | 0.8 |
| CC/N=C/CCl | 0.0 |
| CC/C=N/CCl | 0.0 |

C5H9NO4 (±0.2 kcal/mol):

| isomer | ΔH relative to the lowest isomer listed (kcal/mol) |
| --- | --- |
| COCC(=O)O/N=C\CO | 1.2 |
| COCC(=O)O/N=C/CO | 0.0 |

C13H22S2 (±0.2 kcal/mol):

| isomer | ΔH relative to the lowest isomer listed (kcal/mol) |
| --- | --- |
| C=C([C@@H]1SC[C@@H]2CCC[C@]21S)C(C)(C)C | 4.8 |
| C=C([C@@H]1SC[C@H]2CCC[C@@]21S)C(C)(C)C | 2.9 |
| C=C([C@@H]1SC[C@H]2CCC[C@]21S)C(C)(C)C | 0.3 |
| C=C([C@@H]1SC[C@@H]2CCC[C@@]21S)C(C)(C)C | 0.0 |

C5H6F3NO5S (±0.2 kcal/mol):

| isomer | ΔH relative to the lowest isomer listed (kcal/mol) |
| --- | --- |
| CS(=O)(=O)/C=N\OC(=O)COC(F)(F)F | 2.1 |
| CS(=O)(=O)/C=N/OC(=O)COC(F)(F)F | 0.0 |

C16H19NO (±0.8 kcal/mol):

| isomer | ΔH relative to the lowest isomer listed (kcal/mol) |
| --- | --- |
| Cc1ccc(/C=N/O)c(C#CC2CCCCC2)c1 | 70.8 |
| C=C[C@@H]1CC[C@@H](C#Cc2cnccc2CCO)C1 | 63.7 |
| C=C[C@@H]1Cc2ccc(C(=O)NC3CCCC3)cc21 | 36.4 |
| CC(C)(C)COc1nc2ccccc2c2c1CC2 | 24.8 |
| CC[C@@H](c1ccccn1)c1cccc(OC)c1C | 18.9 |
| c1ccc2c(NCC3CCOCC3)cccc2c1 | 13.5 |
| OC[C@@H](CCCc1ccccn1)c1ccccc1 | 12.7 |
| c1cc2ccc(COC3CCCCC3)cc2cn1 | 12.0 |
| Cc1ccc(C[C@@H](N)c2ccccc2)cc1CO | 8.7 |
| Nc1cccc(CCCc2cccc(CO)c2)c1 | 5.0 |
| O[C@@H](c1ccc2ccncc2c1)C1CCCCC1 | 2.9 |
| CC(=O)c1cc2ccc(C(C)C)cc2cc1CN | 0.0 |

C6H11BBrNO3 (±0.2 kcal/mol):

| isomer | ΔH relative to the lowest isomer listed (kcal/mol) |
| --- | --- |
| NC(=O)[C@@]1(B(O)O)CC[C@H](Br)C1 | 4.1 |
| NC(=O)[C@@]1(B(O)O)CC[C@@H](Br)C1 | 0.0 |

C9H10O3 (±0.2 kcal/mol):

| isomer | ΔH relative to the lowest isomer listed (kcal/mol) |
| --- | --- |
| C/C(=C\c1ccco1)CC(=O)O | 0.3 |
| C/C(=C/c1ccco1)CC(=O)O | 0.0 |